Computed positions (Å), molecules relaxed and distorted. Atoms in the order of the SMILES, hydrogens last

## C=CCOC/C=C\[SiH3]

Relaxed:
20
positions
C -0.481 -1.347 2.956
C -0.846 -0.510 1.986
C -1.193 -0.954 0.600
O -0.402 -0.310 -0.386
C 0.941 -0.731 -0.401
C 1.710 0.138 -1.336
C 1.240 1.241 -1.931
Si -0.448 2.023 -1.767
H -0.410 -2.412 2.772
H -0.255 -0.997 3.952
H -0.908 0.555 2.173
H -2.221 -0.686 0.359
H -1.090 -2.042 0.515
H 1.378 -0.675 0.603
H 1.002 -1.780 -0.721
H 2.732 -0.185 -1.512
H 1.940 1.759 -2.580
H -0.370 3.277 -2.554
H -0.782 2.415 -0.385
H -1.539 1.223 -2.347

0.930 eV higher:
20
positions
C -0.416 -1.302 2.991
C -0.796 -0.467 1.949
C -1.183 -0.907 0.587
O -0.383 -0.264 -0.369
C 0.927 -0.694 -0.378
C 1.708 0.123 -1.349
C 1.240 1.233 -1.875
Si -0.455 2.066 -1.712
H -0.408 -2.436 2.743
H -0.253 -1.052 3.955
H -0.873 0.547 2.175
H -2.213 -0.723 0.378
H -1.078 -2.023 0.531
H 1.328 -0.653 0.534
H 0.932 -1.807 -0.764
H 2.707 -0.200 -1.543
H 1.929 1.785 -2.567
H -0.391 3.281 -2.520
H -0.765 2.301 -0.379
H -1.556 1.203 -2.352

## O=C(O)[C@H]1NC(=O)[C@@H]1OC(F)(F)F

Relaxed:
17
positions
O -0.536 -1.139 2.610
C -0.116 -1.238 1.489
O 0.980 -1.932 1.150
C -0.744 -0.590 0.281
N -1.951 0.161 0.575
C -1.462 1.388 0.211
O -1.914 2.493 0.199
C -0.098 0.760 -0.157
O 0.211 0.909 -1.523
C 1.458 0.542 -1.879
F 1.595 0.760 -3.168
F 1.686 -0.751 -1.633
F 2.394 1.232 -1.224
H 1.338 -2.308 1.965
H -0.830 -1.302 -0.537
H -2.734 -0.081 1.159
H 0.720 1.095 0.478

0.402 eV higher:
17
positions
O -0.544 -1.183 2.587
C -0.094 -1.245 1.453
O 0.997 -1.940 1.127
C -0.747 -0.579 0.286
N -1.946 0.207 0.587
C -1.510 1.358 0.185
O -1.935 2.515 0.187
C -0.118 0.763 -0.138
O 0.210 0.919 -1.539
C 1.436 0.516 -1.909
F 1.593 0.770 -3.157
F 1.696 -0.726 -1.630
F 2.415 1.205 -1.259
H 1.349 -2.302 1.925
H -0.822 -1.297 -0.541
H -2.756 -0.068 1.177
H 0.727 1.137 0.477